Calculated bond lengths and angles (isolated molecules, atoms numbered as in the SMILES, hydrogens last)

CC(=O)N[C@@H](C=O)/C=C\OC(C)=O

bond: length (Å)
- C1-C2: 1.507
- C2=O3: 1.219
- C2-N4: 1.360
- N4-C5: 1.439
- C5-C6: 1.511
- C6=O7: 1.207
- C5-C8: 1.505
- C8=C9: 1.329
- C9-O10: 1.373
- O10-C11: 1.368
- C11-C12: 1.494
- C11=O13: 1.198
- C1-H14: 1.087
- C1-H15: 1.087
- C1-H16: 1.088
- N4-H17: 1.006
- C5-H18: 1.093
- C6-H19: 1.101
- C8-H20: 1.081
- C9-H21: 1.079
- C12-H22: 1.088
- C12-H23: 1.088
- C12-H24: 1.084

angle: value (degrees)
- C1-C2-O3: 122.5
- C1-C2-N4: 115.7
- O3-C2-N4: 121.8
- C2-N4-C5: 120.5
- N4-C5-C6: 109.0
- N4-C5-C8: 112.7
- C6-C5-C8: 108.6
- C5-C6-O7: 123.5
- C5-C8-C9: 124.2
- C8-C9-O10: 120.1
- C9-O10-C11: 116.9
- O10-C11-C12: 109.8
- O10-C11-O13: 123.4
- C12-C11-O13: 126.7

CC(=O)N/C=C/[C@@H](Br)C=O

bond: length (Å)
- C1-C2: 1.506
- C2=O3: 1.213
- C2-N4: 1.378
- N4-C5: 1.386
- C5=C6: 1.336
- C6-C7: 1.472
- C7-Br8: 1.986
- C7-C9: 1.514
- C9=O10: 1.204
- C1-H11: 1.085
- C1-H12: 1.089
- C1-H13: 1.088
- N4-H14: 1.004
- C5-H15: 1.081
- C6-H16: 1.082
- C7-H17: 1.088
- C9-H18: 1.101

angle: value (degrees)
- C1-C2-O3: 123.0
- C1-C2-N4: 115.0
- O3-C2-N4: 121.9
- C2-N4-C5: 122.1
- N4-C5-C6: 124.0
- C5-C6-C7: 121.1
- C6-C7-Br8: 111.7
- C6-C7-C9: 114.7
- Br8-C7-C9: 102.6
- C7-C9-O10: 123.2

CC(=O)N/C=C\C(C=O)C=O

bond: length (Å)
- C1-C2: 1.505
- C2=O3: 1.212
- C2-N4: 1.381
- N4-C5: 1.383
- C5=C6: 1.340
- C6-C7: 1.510
- C7-C8: 1.509
- C8=O9: 1.206
- C7-C10: 1.513
- C10=O11: 1.211
- C1-H12: 1.088
- C1-H13: 1.085
- C1-H14: 1.090
- N4-H15: 1.011
- C5-H16: 1.080
- C6-H17: 1.080
- C7-H18: 1.097
- C8-H19: 1.104
- C10-H20: 1.099

angle: value (degrees)
- C1-C2-O3: 123.6
- C1-C2-N4: 114.3
- O3-C2-N4: 122.1
- C2-N4-C5: 121.4
- N4-C5-C6: 124.2
- C5-C6-C7: 123.0
- C6-C7-C8: 111.3
- C6-C7-C10: 109.3
- C8-C7-C10: 111.9
- C7-C8-O9: 123.4
- C7-C10-O11: 122.1

CC(=O)N/C=C/[C@@H](C=O)c1ccc(C#N)cc1

bond: length (Å)
- C1-C2: 1.506
- C2=O3: 1.214
- C2-N4: 1.374
- N4-C5: 1.391
- C5=C6: 1.333
- C6-C7: 1.497
- C7-C8: 1.519
- C8=O9: 1.205
- C7-C10: 1.518
- C10:C11: 1.396
- C11:C12: 1.386
- C12:C13: 1.396
- C13-C14: 1.434
- C14#N15: 1.158
- C13:C16: 1.395
- C16:C17: 1.388
- C17:C10: 1.394
- C1-H18: 1.089
- C1-H19: 1.088
- C1-H20: 1.086
- N4-H21: 1.004
- C5-H22: 1.081
- C6-H23: 1.083
- C7-H24: 1.094
- C8-H25: 1.104
- C11-H26: 1.082
- C12-H27: 1.080
- C16-H28: 1.080
- C17-H29: 1.082

angle: value (degrees)
- C1-C2-O3: 122.8
- C1-C2-N4: 115.1
- O3-C2-N4: 122.1
- C2-N4-C5: 122.1
- N4-C5-C6: 124.2
- C5-C6-C7: 121.9
- C6-C7-C8: 112.4
- C6-C7-C10: 112.1
- C8-C7-C10: 107.7
- C7-C8-O9: 124.2
- C7-C10-C11: 120.1
- C7-C10-C17: 120.7
- C11-C10-C17: 119.2
- C10-C11-C12: 120.6